Conformers, calculated (gas phase, atoms numbered as in the SMILES, hydrogens last, from a machine-learned potential, ±0.1 kcal/mol)

COC(=O)c1cnc(S)nc1:

conformer,shape,relative energy (kcal/mol)
1,C1-O2-C3-O4 0°; O2-C3-C5-C6 0°; N7-C8-S9-H16 180°,0.00
2,C1-O2-C3-O4 0°; O2-C3-C5-C6 -180°; N7-C8-S9-H16 180°,0.05

COC(=O)c1ncc(-c2ccccc2)cn1:

conformer,shape,relative energy (kcal/mol)
1,C1-O2-C3-O4 0°; O2-C3-C5-N6 -11°; C7-C8-C9-C10 39°,0.00
2,C1-O2-C3-O4 -177°; O2-C3-C5-N6 -111°; C7-C8-C9-C10 -40°,6.23
3,C1-O2-C3-O4 175°; O2-C3-C5-N6 -67°; C7-C8-C9-C10 -39°,6.24

COC(=O)c1ncc(C(C)=O)cn1:

conformer,shape,relative energy (kcal/mol)
1,C1-O2-C3-O4 0°; O2-C3-C5-N6 180°; C7-C8-C9-C10 1°,0.00
2,C1-O2-C3-O4 0°; O2-C3-C5-N6 -1°; C7-C8-C9-C10 0°,0.12

COC(=O)c1ncc(C(N)=O)cn1:

conformer,shape,relative energy (kcal/mol)
1,C1-O2-C3-O4 0°; O2-C3-C5-N6 178°; C7-C8-C9-N10 17°; C8-C9-N10-H18 175°,0.00
2,C1-O2-C3-O4 177°; O2-C3-C5-N6 -72°; C7-C8-C9-N10 -160°; C8-C9-N10-H18 20°,5.92